Geometry, computed (gas phase, Å, at the energy minimum)

**C=C[C@@H](N/C=C/NC(C)=O)C(C)=O, C9H14N2O2**

27
C9H14N2O2
C -0.3260 1.5672 -0.3544
H -2.6783 -1.1367 4.1276
H 4.7295 1.2044 -2.3676
H 3.4994 2.2114 -3.1542
N 1.7096 1.2966 -1.6073
C -2.3346 -1.3603 3.1227
H -3.0731 -1.9829 2.6174
O 2.8705 -0.6456 -1.6518
C -2.1688 -0.0800 2.3555
C 3.7724 1.1932 -2.8847
C 0.6949 0.8071 -0.7695
C -1.3018 -0.1327 1.0952
H -2.6772 -1.1690 -0.2717
H 1.6755 2.2505 -1.9171
O -2.6801 0.9590 2.7093
C 2.7569 0.5176 -1.9980
H 0.8107 -0.2371 -0.5343
C -1.7073 -1.2744 0.2008
N -1.3950 1.1342 0.4231
H -1.2785 -3.1354 -0.6869
H -0.2764 -0.3259 1.4539
C -0.9468 -2.3406 -0.0353
H -1.4048 -1.9258 3.1470
H 3.8902 0.6003 -3.7884
H -0.3962 2.6048 -0.6575
H 0.0374 -2.4390 0.4055
H -1.8021 1.8391 1.0208

Rotational constants (GHz): 1.676, 0.334, 0.297

**CS(=O)(=O)CC(=O)/C=C\[C@@H]1CO1, C7H10O4S**

22
C7H10O4S
H 0.0282 -1.9951 -0.4334
H 2.0346 -0.9527 -1.4521
C -1.8182 -1.0200 -0.6243
S 2.7508 -0.4055 0.6669
C -3.9387 0.2233 -0.0331
C -2.6772 0.1617 -0.7843
H -4.1913 -0.5867 0.6400
C -0.4800 -1.0458 -0.5280
H 3.1828 1.8777 1.0210
C 1.8494 -0.0718 -0.8385
H -2.2166 1.0914 -1.0808
O -0.0273 1.2843 -0.3531
O 4.1184 -0.6243 0.3068
O 2.0214 -1.4124 1.3817
C 2.6412 1.1085 1.5633
H -4.3510 1.1944 0.2063
H 3.1143 0.9097 2.5221
O -3.9395 -0.1184 -1.4118
H 2.2844 0.8114 -1.2997
C 0.3743 0.1532 -0.5573
H -2.3574 -1.9605 -0.6061
H 1.5973 1.3775 1.6947

Rotational constants (GHz): 2.435, 0.343, 0.334

**N[C@@H](/C=N\O)c1cc[nH]c1, C6H9N3O**

19
C6H9N3O
C 1.4527 -0.4813 1.1656
C 2.6798 0.1313 1.1061
N 2.5763 1.1876 0.2438
C 0.5747 0.2367 0.3048
H -2.5391 0.8773 -0.5906
H 3.3161 1.8253 0.0227
H -1.3066 -0.5097 0.9274
H 3.6045 -0.0917 1.6066
H -3.7545 -2.1106 -0.7106
H -0.1251 -1.3538 -1.6921
H -1.5246 1.8160 0.2733
C -0.9710 -1.1455 -1.0502
C 1.3017 1.2621 -0.2515
C -0.8576 -0.0881 0.0212
H 1.0060 2.0224 -0.9508
N -2.0072 -1.8456 -1.2993
O -3.0686 -1.4983 -0.4377
H 1.2059 -1.3432 1.7618
N -1.5634 1.1089 -0.4507

Rotational constants (GHz): 3.511, 0.722, 0.661

**NC/C=C/ON=O, C3H6N2O2**

13
C3H6N2O2
N 3.0519 0.1250 -1.3911
O 4.1287 0.5559 -1.2873
H -1.4925 -0.6720 -0.7329
H -2.8281 -0.9360 1.3332
H -2.1569 0.8150 -0.0682
C -1.4586 0.0008 0.1319
C -0.0779 0.5546 0.2670
H 0.8077 -0.5387 -1.3396
H 0.1082 1.2691 1.0583
H -1.2983 -1.4379 1.5742
C 0.9100 0.1793 -0.5365
O 2.1745 0.7080 -0.3984
N -1.8686 -0.6231 1.3893

Rotational constants (GHz): 16.002, 0.883, 0.879

**NC/C=C\ON=O, C3H6N2O2**

13
C3H6N2O2
O 0.5953 3.8103 -0.6911
N 1.1915 2.9133 -0.2495
H 2.0910 0.9433 0.6310
N -0.8979 -2.0856 -0.5598
C 1.0650 0.6997 0.3961
H -1.8477 -2.3896 -0.7259
H -1.4234 -1.0933 1.1801
H -1.3986 -0.0182 -0.2121
H 1.1533 -1.2733 0.9823
C 0.5180 -0.4971 0.5793
H -0.4894 -1.8937 -1.4652
C -0.8927 -0.8674 0.2535
O 0.3355 1.7516 -0.1187

Rotational constants (GHz): 8.958, 1.076, 1.003

**C[C@@]1(C(F)(F)F)CCCCc2cc(O)cc(CN)c21, C14H18F3NO**

37
C14H18F3NO
H -2.3376 0.4484 2.4693
C -1.8371 2.3076 -0.8437
H 1.8174 -1.9939 1.6962
H 0.1344 -2.0242 2.1109
C 1.0628 -0.1093 2.4208
F -0.1944 -2.5970 -1.6746
C -0.2975 0.5709 -1.5482
O -2.5295 3.4337 -1.1738
F 0.6809 -3.5838 0.0171
C -0.2674 0.3077 3.0395
H 1.4245 0.6763 1.7549
C 0.9010 -1.4104 1.6409
H 2.0692 -0.8534 -1.5384
C 0.6170 -1.2105 0.1180
H -0.2556 1.3703 3.2877
N 1.6483 0.8783 -3.0117
C -0.2955 -0.0102 -0.2526
C -1.1798 0.5602 0.6966
F -1.2597 -2.6685 0.1871
C -0.0388 -2.5105 -0.3471
H 2.5432 -0.2782 0.0304
C -1.9118 1.7089 0.3991
C 0.4239 0.0976 -2.7995
H -1.0568 2.1341 -2.8098
H 0.6816 -0.9518 -2.7642
H -0.2916 0.2092 -3.6205
C -1.4187 0.0095 2.0820
C -1.0565 1.7122 -1.8130
H 2.5762 -2.0078 -0.3029
H 1.8166 -0.2285 3.1987
H 2.0159 0.7008 -3.9377
C 2.0270 -1.0860 -0.4869
H 1.4353 1.8663 -2.9642
H -2.5635 2.1247 1.1591
H -3.0529 3.7087 -0.4180
H -0.4332 -0.2397 3.9699
H -1.5973 -1.0617 2.0288

Rotational constants (GHz): 0.489, 0.349, 0.264